**Tautomeric equilibria, computed (isolated molecules, 298.15 K, machine-learned potential, ±0.02 eV)**

| tautomer A | tautomer B | ΔH (A to B) (eV) | ΔG (A to B) (eV) | B at equilibrium (%) |
| --- | --- | --- | --- | --- |
| CC(=O)CC(=O)Oc1ccccc1 | C=C(O)C=C(O)Oc1ccccc1 | 1.208 | 1.259 | <1 |
| CC(=O)CC(=O)Oc1ccccc1 | CC(O)=CC(=O)Oc1ccccc1 | -0.120 | -0.069 | 94 |
| CC(=O)CC(=O)Oc1ccccc1 | C=C(O)CC(=O)Oc1ccccc1 | 0.427 | 0.470 | <1 |
| CC(=O)CC(=O)Oc1ccccc1 | CC(=O)C=C(O)Oc1ccccc1 | 0.227 | 0.262 | <1 |
| CC(=O)CC(=O)[N+](=O)[O-] | CC(O)=CC(=O)[N+](=O)[O-] | -0.153 | -0.111 | 99 |
| CC(=O)CC(=O)[N+](=O)[O-] | C=C(O)C=C(O)[N+](=O)[O-] | 0.611 | 0.670 | <1 |
| CC(=O)CC(=O)[N+](=O)[O-] | CC(=O)C=C(O)[N+](=O)[O-] | 0.472 | 0.496 | <1 |
| CC(=O)CC(=O)[N+](=O)[O-] | C=C(O)CC(=O)[N+](=O)[O-] | 0.523 | 0.560 | <1 |
| CC(=O)NC(=O)CC(=O)Cc1ccccc1 | C=C(O)NC(O)=CC(O)=Cc1ccccc1 | 1.894 | 1.898 | <1 |
| CC(=O)NC(=O)CC(=O)Cc1ccccc1 | CC(=O)N=C(O)C=C(O)Cc1ccccc1 | 0.188 | 0.210 | <1 |
| CC(=O)NC(=O)CC(=O)Cc1ccccc1 | CC(=O)NC(=O)CC(O)=Cc1ccccc1 | 0.328 | 0.332 | <1 |
| CC(=O)NC(=O)CC(=O)Cc1ccccc1 | C=C(O)N=C(O)CC(O)=Cc1ccccc1 | 1.576 | 1.598 | <1 |
| CC(=O)OC(=O)CC(=O)CC#N | CC(=O)OC(=O)CC(O)=CC#N | 0.187 | 0.205 | <1 |
| CC(=O)OC(=O)CC(=O)CC#N | CC(=O)OC(O)=CC(=O)CC#N | 0.177 | 0.207 | <1 |
| CC(=O)OC(=O)CC(=O)CC#N | C=C(O)OC(=O)CC(O)=CC#N | 1.006 | 1.049 | <1 |
| CC(=O)OC(=O)CC(=O)CC#N | CC(=O)OC(O)=CC(O)=CC#N | 0.657 | 0.677 | <1 |
| CC(C)(C)C(=O)CC(=O)CO | CC(C)(C)C(O)=CC(=O)CO | -0.159 | -0.132 | >99 |
| CC(C)(C)C(=O)CC(=O)CO | CC(C)(C)C(O)=CC(O)C=O | 0.466 | 0.490 | <1 |
| CC(C)(C)C(=O)CC(=O)CO | CC(C)(C)C(=O)CC(O)=CO | 0.286 | 0.292 | <1 |
| CC(C)(C)C(=O)CC(=O)[N+](=O)[O-] | CC(C)(C)C(O)=CC(=O)[N+](=O)[O-] | -0.133 | -0.090 | 97 |
| CC(C)(C)C(=O)CC(=O)[N+](=O)[O-] | CC(C)(C)C(=O)C=C(O)[N+](=O)[O-] | 0.064 | 0.102 | 2 |